# Computed effects of one substituent (isolated molecules, 298.15 K, machine-learned potential, ±0.5 kcal/mol)

## Bond dissociation enthalpy

{"substituent": "H", "molecule": "SN1CCNCC1", "product": "SN1C[CH]NCC1 + [H]", "bond_dissociation_enthalpy_kcal_per_mol": 90.6}
{"substituent": "methyl", "molecule": "CN1CCN(S)CC1", "product": "CN1[CH]CN(S)CC1 + [H]", "bond_dissociation_enthalpy_kcal_per_mol": 91.0}
{"substituent": "phenyl", "molecule": "SN1CCN(c2ccccc2)CC1", "product": "SN1C[CH]N(c2ccccc2)CC1 + [H]", "bond_dissociation_enthalpy_kcal_per_mol": 91.4}
{"substituent": "tert-butyl", "molecule": "CC(C)(C)N1CCN(S)CC1", "product": "CC(C)(C)N1[CH]CN(S)CC1 + [H]", "bond_dissociation_enthalpy_kcal_per_mol": 92.1}
{"substituent": "vinyl", "molecule": "C=CN1CCN(S)CC1", "product": "C=CN1[CH]CN(S)CC1 + [H]", "bond_dissociation_enthalpy_kcal_per_mol": 92.2}
{"substituent": "carbamoyl", "molecule": "NC(=O)N1CCN(S)CC1", "product": "NC(=O)N1[CH]CN(S)CC1 + [H]", "bond_dissociation_enthalpy_kcal_per_mol": 92.4}
{"substituent": "aminomethyl", "molecule": "NCN1CCN(S)CC1", "product": "NCN1[CH]CN(S)CC1 + [H]", "bond_dissociation_enthalpy_kcal_per_mol": 92.6}
{"substituent": "ethyl", "molecule": "CCN1CCN(S)CC1", "product": "CCN1[CH]CN(S)CC1 + [H]", "bond_dissociation_enthalpy_kcal_per_mol": 93.1}
{"substituent": "dimethylamino", "molecule": "CN(C)N1CCN(S)CC1", "product": "CN(C)N1[CH]CN(S)CC1 + [H]", "bond_dissociation_enthalpy_kcal_per_mol": 93.1}
{"substituent": "acetyl", "molecule": "CC(=O)N1CCN(S)CC1", "product": "CC(=O)N1[CH]CN(S)CC1 + [H]", "bond_dissociation_enthalpy_kcal_per_mol": 93.2}
{"substituent": "hydroxymethyl", "molecule": "OCN1CCN(S)CC1", "product": "OCN1[CH]CN(S)CC1 + [H]", "bond_dissociation_enthalpy_kcal_per_mol": 93.4}
{"substituent": "isopropyl", "molecule": "CC(C)N1CCN(S)CC1", "product": "CC(C)N1[CH]CN(S)CC1 + [H]", "bond_dissociation_enthalpy_kcal_per_mol": 93.5}
{"substituent": "cyclopropyl", "molecule": "SN1CCN(C2CC2)CC1", "product": "SN1C[CH]N(C2CC2)CC1 + [H]", "bond_dissociation_enthalpy_kcal_per_mol": 93.6}
{"substituent": "benzyl", "molecule": "SN1CCN(Cc2ccccc2)CC1", "product": "SN1C[CH]N(Cc2ccccc2)CC1 + [H]", "bond_dissociation_enthalpy_kcal_per_mol": 93.7}
{"substituent": "methylthio", "molecule": "CSN1CCN(S)CC1", "product": "CSN1[CH]CN(S)CC1 + [H]", "bond_dissociation_enthalpy_kcal_per_mol": 93.8}
{"substituent": "amino", "molecule": "NN1CCN(S)CC1", "product": "NN1[CH]CN(S)CC1 + [H]", "bond_dissociation_enthalpy_kcal_per_mol": 93.9}
{"substituent": "methoxycarbonyl", "molecule": "COC(=O)N1CCN(S)CC1", "product": "COC(=O)N1[CH]CN(S)CC1 + [H]", "bond_dissociation_enthalpy_kcal_per_mol": 94.3}
{"substituent": "nitro", "molecule": "O=[N+]([O-])N1CCN(S)CC1", "product": "O=[N+]([O-])N1[CH]CN(S)CC1 + [H]", "bond_dissociation_enthalpy_kcal_per_mol": 94.4}
{"substituent": "ethynyl", "molecule": "C#CN1CCN(S)CC1", "product": "C#CN1[CH]CN(S)CC1 + [H]", "bond_dissociation_enthalpy_kcal_per_mol": 94.5}
{"substituent": "acetoxy", "molecule": "CC(=O)ON1CCN(S)CC1", "product": "CC(=O)ON1[CH]CN(S)CC1 + [H]", "bond_dissociation_enthalpy_kcal_per_mol": 94.7}
{"substituent": "mercapto", "molecule": "SN1CCN(S)CC1", "product": "SN1[CH]CN(S)CC1 + [H]", "bond_dissociation_enthalpy_kcal_per_mol": 94.8}
{"substituent": "acetamido", "molecule": "CC(=O)NN1CCN(S)CC1", "product": "CC(=O)NN1[CH]CN(S)CC1 + [H]", "bond_dissociation_enthalpy_kcal_per_mol": 95.0}
{"substituent": "carboxy", "molecule": "O=C(O)N1CCN(S)CC1", "product": "O=C(O)N1[CH]CN(S)CC1 + [H]", "bond_dissociation_enthalpy_kcal_per_mol": 95.1}
{"substituent": "methylsulfonyl", "molecule": "CS(=O)(=O)N1CCN(S)CC1", "product": "CS(=O)(=O)N1[CH]CN(S)CC1 + [H]", "bond_dissociation_enthalpy_kcal_per_mol": 95.6}
{"substituent": "cyano", "molecule": "N#CN1CCN(S)CC1", "product": "N#CN1[CH]CN(S)CC1 + [H]", "bond_dissociation_enthalpy_kcal_per_mol": 95.9}
{"substituent": "methoxy", "molecule": "CON1CCN(S)CC1", "product": "CON1[CH]CN(S)CC1 + [H]", "bond_dissociation_enthalpy_kcal_per_mol": 96.2}
{"substituent": "hydroxy", "molecule": "ON1CCN(S)CC1", "product": "ON1[CH]CN(S)CC1 + [H]", "bond_dissociation_enthalpy_kcal_per_mol": 96.4}
{"substituent": "trifluoromethyl", "molecule": "FC(F)(F)N1CCN(S)CC1", "product": "FC(F)(F)N1[CH]CN(S)CC1 + [H]", "bond_dissociation_enthalpy_kcal_per_mol": 96.4}
{"substituent": "formyl", "molecule": "O=CN1CCN(S)CC1", "product": "O=CN1[CH]CN(S)CC1 + [H]", "bond_dissociation_enthalpy_kcal_per_mol": 97.0}
{"substituent": "fluoro", "molecule": "FN1CCN(S)CC1", "product": "FN1[CH]CN(S)CC1 + [H]", "bond_dissociation_enthalpy_kcal_per_mol": 97.4}

{"substituent": "vinyl", "molecule": "C=CC(N)CC1CCC1", "product": "C=C[CH]N + [CH2]C1CCC1", "bond_dissociation_enthalpy_kcal_per_mol": 67.2}
{"substituent": "4-aminophenyl", "molecule": "Nc1ccc(C(N)CC2CCC2)cc1", "product": "N[CH]c1ccc(N)cc1 + [CH2]C1CCC1", "bond_dissociation_enthalpy_kcal_per_mol": 71.6}
{"substituent": "4-fluorophenyl", "molecule": "NC(CC1CCC1)c1ccc(F)cc1", "product": "N[CH]c1ccc(F)cc1 + [CH2]C1CCC1", "bond_dissociation_enthalpy_kcal_per_mol": 71.6}
{"substituent": "chloromethyl", "molecule": "NC(CCl)CC1CCC1", "product": "N[CH]CCl + [CH2]C1CCC1", "bond_dissociation_enthalpy_kcal_per_mol": 79.5}
{"substituent": "aminomethyl", "molecule": "NCC(N)CC1CCC1", "product": "N[CH]CN + [CH2]C1CCC1", "bond_dissociation_enthalpy_kcal_per_mol": 79.9}
{"substituent": "H", "molecule": "NCCC1CCC1", "product": "[CH2]N + [CH2]C1CCC1", "bond_dissociation_enthalpy_kcal_per_mol": 81.0}

## Deprotonation enthalpy

{"substituent": "nitro", "molecule": "CC(=O)ON1CCC([N+](=O)[O-])C1", "product": "CC(=O)ON1CC[C-]([N+](=O)[O-])C1", "deprotonation_enthalpy_kcal_per_mol": 347.2}
{"substituent": "formyl", "molecule": "CC(=O)ON1CCC(C=O)C1", "product": "CC(=O)ON1CC[C-](C=O)C1", "deprotonation_enthalpy_kcal_per_mol": 356.0}
{"substituent": "acetyl", "molecule": "CC(=O)ON1CCC(C(C)=O)C1", "product": "CC(=O)ON1CC[C-](C(C)=O)C1", "deprotonation_enthalpy_kcal_per_mol": 357.8}
{"substituent": "carboxy", "molecule": "CC(=O)ON1CCC(C(=O)O)C1", "product": "CC(=O)ON1CC[C-](C(=O)O)C1", "deprotonation_enthalpy_kcal_per_mol": 359.1}
{"substituent": "methylsulfonyl", "molecule": "CC(=O)ON1CCC(S(C)(=O)=O)C1", "product": "CC(=O)ON1CC[C-](S(C)(=O)=O)C1", "deprotonation_enthalpy_kcal_per_mol": 360.4}
{"substituent": "methoxycarbonyl", "molecule": "COC(=O)C1CCN(OC(C)=O)C1", "product": "COC(=O)[C-]1CCN(OC(C)=O)C1", "deprotonation_enthalpy_kcal_per_mol": 361.6}
{"substituent": "cyano", "molecule": "CC(=O)ON1CCC(C#N)C1", "product": "CC(=O)ON1CC[C-](C#N)C1", "deprotonation_enthalpy_kcal_per_mol": 364.6}
{"substituent": "carbamoyl", "molecule": "CC(=O)ON1CCC(C(N)=O)C1", "product": "CC(=O)ON1CC[C-](C(N)=O)C1", "deprotonation_enthalpy_kcal_per_mol": 367.3}